Computed reaction enthalpies from bond strengths (isolated molecules, 298.15 K, bond dissociation enthalpies in kcal/mol, from a machine-learned potential, ±0.5 kcal/mol):

N#CCNCC(F)(F)F + Cl (hydrogen chloride) -> N#CCNCCl + FC(F)F (fluoroform)
Broken: C-C in N#CCNCC(F)(F)F 92.8, Cl-H in Cl (hydrogen chloride) 103.0
Formed: C-Cl in N#CCNCCl 81.3, C-H in FC(F)F (fluoroform) 106.6
ΔH = 195.8 - 187.9 = 7.9 kcal/mol